## Conformers, calculated (gas phase, atoms numbered as in the SMILES, hydrogens last, machine-learned potential, ±0.4 kJ/mol)

### C[S@](=O)[C@@H](N)C(=O)NCc1ccco1

{"conformer": "1", "shape": "C1-S2-C4-N5 -70°; S2-C4-N5-H19 -108°; S2-C4-C6-O7 -126°; C4-C6-N8-C9 -169°; C6-N8-C9-C10 77°; hydrogen bond N5-H···O7 2.10 Å; hydrogen bond N8-H···O3 1.92 Å", "relative_energy_kj_per_mol": 0.00}
{"conformer": "2", "shape": "C1-S2-C4-N5 -69°; S2-C4-N5-H19 131°; S2-C4-C6-O7 -127°; C4-C6-N8-C9 -178°; C6-N8-C9-C10 -126°; hydrogen bond N5-H···O7 2.09 Å; hydrogen bond N8-H···O3 1.95 Å", "relative_energy_kj_per_mol": 8.25}
{"conformer": "3", "shape": "C1-S2-C4-N5 -69°; S2-C4-N5-H19 -108°; S2-C4-C6-O7 -127°; C4-C6-N8-C9 -176°; C6-N8-C9-C10 -143°; hydrogen bond N5-H···O7 2.10 Å; hydrogen bond N8-H···O3 1.94 Å", "relative_energy_kj_per_mol": 8.46}
{"conformer": "4", "shape": "C1-S2-C4-N5 -69°; S2-C4-N5-H19 -107°; S2-C4-C6-O7 -129°; C4-C6-N8-C9 -176°; C6-N8-C9-C10 164°; hydrogen bond N5-H···O7 2.10 Å; hydrogen bond N8-H···O3 1.94 Å", "relative_energy_kj_per_mol": 9.76}
{"conformer": "5", "shape": "C1-S2-C4-N5 153°; S2-C4-N5-H19 57°; S2-C4-C6-O7 40°; C4-C6-N8-C9 -175°; C6-N8-C9-C10 88°", "relative_energy_kj_per_mol": 14.20}

### C[S@](=O)[C@@H](N)C(=O)NCc1cccs1

{"conformer": "1", "shape": "C1-S2-C4-N5 -70°; S2-C4-N5-H19 132°; S2-C4-C6-O7 -126°; C4-C6-N8-C9 -168°; C6-N8-C9-C10 75°; hydrogen bond N5-H···O7 2.11 Å; hydrogen bond N8-H···O3 1.91 Å", "relative_energy_kj_per_mol": 0.00}
{"conformer": "2", "shape": "C1-S2-C4-N5 -69°; S2-C4-N5-H19 -107°; S2-C4-C6-O7 -128°; C4-C6-N8-C9 -171°; C6-N8-C9-C10 79°; hydrogen bond N5-H···O7 2.11 Å; hydrogen bond N8-H···O3 1.90 Å", "relative_energy_kj_per_mol": 0.60}
{"conformer": "3", "shape": "C1-S2-C4-N5 -76°; S2-C4-N5-H19 -33°; S2-C4-C6-O7 -115°; C4-C6-N8-C9 -168°; C6-N8-C9-C10 74°; hydrogen bond N8-H···O3 2.04 Å", "relative_energy_kj_per_mol": 8.25}
{"conformer": "4", "shape": "C1-S2-C4-N5 155°; S2-C4-N5-H19 57°; S2-C4-C6-O7 35°; C4-C6-N8-C9 176°; C6-N8-C9-C10 -84°", "relative_energy_kj_per_mol": 16.11}
{"conformer": "5", "shape": "C1-S2-C4-N5 -76°; S2-C4-N5-H19 93°; S2-C4-C6-O7 -111°; C4-C6-N8-C9 -170°; C6-N8-C9-C10 -165°; hydrogen bond N8-H···O3 2.12 Å", "relative_energy_kj_per_mol": 17.93}

### C[S@](=O)CNC(=O)[C@H](N)C(=O)O

{"conformer": "1", "shape": "C1-S2-C4-N5 174°; S2-C4-N5-C6 101°; C4-N5-C6-O7 5°; N5-C6-C8-N9 -1°; C6-C8-N9-H20 -130°; hydrogen bond N5-H···N9 2.13 Å; hydrogen bond N9-H···O11 2.14 Å; hydrogen bond O12-H···O7 1.77 Å", "relative_energy_kj_per_mol": 0.00}
{"conformer": "2", "shape": "C1-S2-C4-N5 75°; S2-C4-N5-C6 77°; C4-N5-C6-O7 27°; N5-C6-C8-N9 170°; C6-C8-N9-H20 2°; hydrogen bond N5-H···O11 1.97 Å; hydrogen bond N9-H···O7 2.10 Å; hydrogen bond O12-H···N9 1.87 Å", "relative_energy_kj_per_mol": 0.92}
{"conformer": "3", "shape": "C1-S2-C4-N5 -64°; S2-C4-N5-C6 -89°; C4-N5-C6-O7 -3°; N5-C6-C8-N9 -2°; C6-C8-N9-H20 114°; hydrogen bond N5-H···N9 2.11 Å; hydrogen bond N9-H···O11 2.12 Å; hydrogen bond O12-H···O7 1.78 Å", "relative_energy_kj_per_mol": 7.00}
{"conformer": "4", "shape": "C1-S2-C4-N5 110°; S2-C4-N5-C6 -67°; C4-N5-C6-O7 -27°; N5-C6-C8-N9 -18°; C6-C8-N9-H20 -77°; hydrogen bond N5-H···N9 2.10 Å; hydrogen bond O12-H···O3 1.78 Å", "relative_energy_kj_per_mol": 10.53}
{"conformer": "5", "shape": "C1-S2-C4-N5 167°; S2-C4-N5-C6 95°; C4-N5-C6-O7 14°; N5-C6-C8-N9 -177°; C6-C8-N9-H20 -100°; hydrogen bond N9-H···O11 2.24 Å; hydrogen bond N9-H···O7 2.21 Å", "relative_energy_kj_per_mol": 18.82}

### C[S@](=O)CNC(=O)[C@H](N)Cc1ccccc1

{"conformer": "1", "shape": "C1-S2-C4-N5 65°; S2-C4-N5-C6 -103°; C4-N5-C6-O7 -5°; N5-C6-C8-N9 -15°; C6-C8-N9-H24 162°", "relative_energy_kj_per_mol": 0.00}
{"conformer": "2", "shape": "C1-S2-C4-N5 66°; S2-C4-N5-C6 -110°; C4-N5-C6-O7 -2°; N5-C6-C8-N9 8°; C6-C8-N9-H24 -166°", "relative_energy_kj_per_mol": 1.95}
{"conformer": "3", "shape": "C1-S2-C4-N5 -61°; S2-C4-N5-C6 -85°; C4-N5-C6-O7 -3°; N5-C6-C8-N9 -3°; C6-C8-N9-H24 144°; hydrogen bond N5-H···N9 2.11 Å", "relative_energy_kj_per_mol": 2.54}
{"conformer": "4", "shape": "C1-S2-C4-N5 -76°; S2-C4-N5-C6 102°; C4-N5-C6-O7 -3°; N5-C6-C8-N9 17°; C6-C8-N9-H24 81°", "relative_energy_kj_per_mol": 5.08}

### C[S@](=O)CNC(=O)[C@@H](N)[Si](C)(C)C

{"conformer": "1", "shape": "C1-S2-C4-N5 63°; S2-C4-N5-C6 -104°; C4-N5-C6-O7 -4°; N5-C6-C8-N9 -17°; C6-C8-N9-H21 161°", "relative_energy_kj_per_mol": 0.00}
{"conformer": "2", "shape": "C1-S2-C4-N5 174°; S2-C4-N5-C6 93°; C4-N5-C6-O7 8°; N5-C6-C8-N9 -14°; C6-C8-N9-H21 160°", "relative_energy_kj_per_mol": 3.53}
{"conformer": "3", "shape": "C1-S2-C4-N5 66°; S2-C4-N5-C6 -104°; C4-N5-C6-O7 -2°; N5-C6-C8-N9 159°; C6-C8-N9-H21 -66°", "relative_energy_kj_per_mol": 7.05}
{"conformer": "4", "shape": "C1-S2-C4-N5 171°; S2-C4-N5-C6 100°; C4-N5-C6-O7 8°; N5-C6-C8-N9 153°; C6-C8-N9-H21 45°", "relative_energy_kj_per_mol": 14.70}

### C[S@](=O)CNC(=O)[C@@H](N)c1ccc(C#N)cc1

{"conformer": "1", "shape": "C1-S2-C4-N5 108°; S2-C4-N5-C6 -73°; C4-N5-C6-O7 -25°; N5-C6-C8-N9 -30°; C6-C8-N9-H25 -61°; hydrogen bond N5-H···N9 2.13 Å", "relative_energy_kj_per_mol": 0.00}
{"conformer": "2", "shape": "C1-S2-C4-N5 70°; S2-C4-N5-C6 -104°; C4-N5-C6-O7 -6°; N5-C6-C8-N9 -24°; C6-C8-N9-H25 -69°", "relative_energy_kj_per_mol": 0.07}
{"conformer": "3", "shape": "C1-S2-C4-N5 68°; S2-C4-N5-C6 -108°; C4-N5-C6-O7 -9°; N5-C6-C8-N9 -155°; C6-C8-N9-H25 -156°", "relative_energy_kj_per_mol": 3.52}
{"conformer": "4", "shape": "C1-S2-C4-N5 73°; S2-C4-N5-C6 -109°; C4-N5-C6-O7 -16°; N5-C6-C8-N9 153°; C6-C8-N9-H25 -87°", "relative_energy_kj_per_mol": 3.65}
{"conformer": "5", "shape": "C1-S2-C4-N5 170°; S2-C4-N5-C6 90°; C4-N5-C6-O7 9°; N5-C6-C8-N9 14°; C6-C8-N9-H25 -159°", "relative_energy_kj_per_mol": 10.87}